Bond dissociation enthalpies, calculated (gas phase, 298.15 K, machine-learned potential, ±2 kJ/mol)

**CC(C)(C)c1cc(CN)cc(C(=O)O)c1**

bond: radicals formed; bond dissociation enthalpy (kJ/mol)
C-N: [CH2]c1cc(C(=O)O)cc(C(C)(C)C)c1 + amino radical, [NH2]; 306
C-C: methyl radical, [CH3] + C[C](C)c1cc(CN)cc(C(=O)O)c1; 318
C-H: CC(C)(C)c1cc([CH]N)cc(C(=O)O)c1 + hydrogen atom, [H]; 334
C-C: CC(C)(C)c1c[c]cc(C(=O)O)c1 + [CH2]N; 399
C-C: tert-butyl radical, C[C](C)C + NCc1c[c]cc(C(=O)O)c1; 412
N-H: CC(C)(C)c1cc(C[NH])cc(C(=O)O)c1 + hydrogen atom, [H]; 421
C-H: [CH2]C(C)(C)c1cc(CN)cc(C(=O)O)c1 + hydrogen atom, [H]; 428
C-C: CC(C)(C)c1c[c]cc(CN)c1 + O=[C]O; 447
O-H: CC(C)(C)c1cc(CN)cc(C([O])=O)c1 + hydrogen atom, [H]; 455
C-O: CC(C)(C)c1cc([C]=O)cc(CN)c1 + hydroxyl radical, [OH]; 456
C-H: CC(C)(C)c1[c]c(CN)cc(C(=O)O)c1 + hydrogen atom, [H]; 465
C-H: CC(C)(C)c1[c]c(C(=O)O)cc(CN)c1 + hydrogen atom, [H]; 470
C-H: CC(C)(C)c1cc(CN)[c]c(C(=O)O)c1 + hydrogen atom, [H]; 476

**COC(=O)CC(N)CC(C)=O**

C-C: COC(=O)C[CH]N + [CH2]C(C)=O; 325
C-C: [CH2]C(=O)OC + CC(=O)C[CH]N; 333
C-C: [CH2]C(N)CC(=O)OC + acetyl radical, C[C]=O; 353
C-C: COC(=O)CC(N)C[C]=O + methyl radical, [CH3]; 355
C-N: COC(=O)C[CH]CC(C)=O + amino radical, [NH2]; 365
C-O: methyl radical, [CH3] + CC(=O)CC(N)CC([O])=O; 369
C-H: COC(=O)C[C](N)CC(C)=O + hydrogen atom, [H]; 379
C-H: COC(=O)CC(N)[CH]C(C)=O + hydrogen atom, [H]; 388
C-C: CO[C]=O + [CH2]C(N)CC(C)=O; 395
C-H: COC(=O)[CH]C(N)CC(C)=O + hydrogen atom, [H]; 396
C-H: [CH2]C(=O)CC(N)CC(=O)OC + hydrogen atom, [H]; 404
C-H: [CH2]OC(=O)CC(N)CC(C)=O + hydrogen atom, [H]; 416
C-O: methoxy radical, C[O] + CC(=O)CC(N)C[C]=O; 422
N-H: COC(=O)CC([NH])CC(C)=O + hydrogen atom, [H]; 422

**C=C(C)c1cccc(C(F)(F)F)c1**

C-H: [CH2]C(=C)c1cccc(C(F)(F)F)c1 + hydrogen atom, [H]; 370
C-C: C=[C]c1cccc(C(F)(F)F)c1 + methyl radical, [CH3]; 392
C-C: C=C(C)c1c[c]ccc1 + F[C](F)F; 462
C-H: [CH]=C(C)c1cccc(C(F)(F)F)c1 + hydrogen atom, [H]; 468
C-H: C=C(C)c1[c]ccc(C(F)(F)F)c1 + hydrogen atom, [H]; 469
C-H: C=C(C)c1c[c]cc(C(F)(F)F)c1 + hydrogen atom, [H]; 473
C-H: C=C(C)c1[c]c(C(F)(F)F)ccc1 + hydrogen atom, [H]; 473
C-C: C=[C]C + FC(F)(F)c1c[c]ccc1; 474
C-H: C=C(C)c1cc[c]c(C(F)(F)F)c1 + hydrogen atom, [H]; 479
C-F: C=C(C)c1cccc([C](F)F)c1 + fluorine atom, [F]; 500